Reaction thermochemistry (calculated, gas phase, 298.15 K, ±0.6 kcal/mol)

reaction: type | heat of reaction (kcal/mol) | ΔG (kcal/mol)
- CCC(N)(OC)OC + methylamine (CN) → COC(N)(CCN)OC + methane (C): reverse of the exchange of groups with methane | -6.5 | -4.1
- COC(N)(OC)C(Cl)CN + hydrogen chloride (Cl) → COC(N)(CCN)OC + chlorine (ClCl): reverse of the chlorination of a saturated carbon | 28.7 | 28.6